Conformers, computed (isolated molecules, atoms numbered as in the SMILES, hydrogens last, ±0.4 kJ/mol):

C#Cc1[nH]ncc1[C@H](C)[C@@H]1CCCN1

{"conformer": "1", "shape": "C6-C7-C8-C9 55°; C7-C8-C10-C11 -60°", "delta_e_kj_per_mol": 0.00}
{"conformer": "2", "shape": "C6-C7-C8-C9 -119°; C7-C8-C10-C11 -60°", "delta_e_kj_per_mol": 1.20}
{"conformer": "3", "shape": "C6-C7-C8-C9 36°; C7-C8-C10-C11 -177°", "delta_e_kj_per_mol": 2.15}
{"conformer": "4", "shape": "C6-C7-C8-C9 38°; C7-C8-C10-C11 62°", "delta_e_kj_per_mol": 3.58}
{"conformer": "5", "shape": "C6-C7-C8-C9 -143°; C7-C8-C10-C11 66°", "delta_e_kj_per_mol": 4.16}

COC(=O)c1cccc(-c2ccc(C#N)cc2)c1

{"conformer": "1", "shape": "C1-O2-C3-O4 0°; O2-C3-C5-C6 0°; C8-C9-C10-C11 37°", "delta_e_kj_per_mol": 0.00}
{"conformer": "2", "shape": "C1-O2-C3-O4 0°; O2-C3-C5-C6 179°; C8-C9-C10-C11 37°", "delta_e_kj_per_mol": 0.30}